Proton affinities (calculated, gas phase, 298.15 K, ±0.019 eV):

CC(Cl)CCN(C)C:

ion formed: atom | proton affinity (eV)
CC(Cl)CC[NH+](C)C: N | 10.091

CC(Cl)CCS:

CC(Cl)CC[SH2+]: S | 8.337